# Calculated conformers (gas phase, atoms numbered as in the SMILES, hydrogens last, from a machine-learned potential, ±0.004 eV)

## C=CC/C=C/C(=O)CC#N

conformer	shape	relative energy (eV)
1	C1-C2-C3-C4 -9°; C2-C3-C4-C5 121°; C4-C5-C6-O7 -174°; C5-C6-C8-C9 60°	0.000
2	C1-C2-C3-C4 117°; C2-C3-C4-C5 -7°; C4-C5-C6-O7 4°; C5-C6-C8-C9 41°	0.017
3	C1-C2-C3-C4 115°; C2-C3-C4-C5 114°; C4-C5-C6-O7 175°; C5-C6-C8-C9 -62°	0.022
4	C1-C2-C3-C4 116°; C2-C3-C4-C5 114°; C4-C5-C6-O7 -4°; C5-C6-C8-C9 -40°	0.033
5	C1-C2-C3-C4 -117°; C2-C3-C4-C5 -119°; C4-C5-C6-O7 -2°; C5-C6-C8-C9 -40°	0.035

## C=CC/C=C\C(=O)CC#N

conformer	shape	relative energy (eV)
1	C1-C2-C3-C4 -114°; C2-C3-C4-C5 -90°; C4-C5-C6-O7 14°; C5-C6-C8-C9 38°	0.000
2	C1-C2-C3-C4 -112°; C2-C3-C4-C5 -89°; C4-C5-C6-O7 14°; C5-C6-C8-C9 -43°	0.001
3	C1-C2-C3-C4 115°; C2-C3-C4-C5 -100°; C4-C5-C6-O7 11°; C5-C6-C8-C9 -43°	0.028
4	C1-C2-C3-C4 -10°; C2-C3-C4-C5 108°; C4-C5-C6-O7 -10°; C5-C6-C8-C9 -43°	0.030

## COc1ccc2nc(N(C)C)[nH]c2c1

conformer	shape	relative energy (eV)
1	C1-O2-C3-C4 180°; N7-C8-N9-C10 -145°	0.000
2	C1-O2-C3-C4 -1°; N7-C8-N9-C10 147°	0.000

## CO/N=C(\n1nnnc1[N+](=O)[O-])[C@](O)(Cl)C(=O)OCN

conformer	shape	relative energy (eV)
1	C1-O2-N3-C4 -176°; N3-C4-N5-N6 -137°; N8-C9-N10-O11 -132°; N3-C4-C13-O14 87°; C4-C13-O14-H24 146°; hydrogen bond O14-H···O17 2.05 Å	0.000
2	C1-O2-N3-C4 -178°; N3-C4-N5-N6 -86°; N8-C9-N10-O11 -29°; N3-C4-C13-O14 -126°; C4-C13-O14-H24 126°; hydrogen bond O14-H···O17 1.95 Å	0.072
3	C1-O2-N3-C4 174°; N3-C4-N5-N6 127°; N8-C9-N10-O11 146°; N3-C4-C13-O14 18°; C4-C13-O14-H24 -30°; hydrogen bond O14-H···N3 2.10 Å	0.101
4	C1-O2-N3-C4 -177°; N3-C4-N5-N6 -137°; N8-C9-N10-O11 43°; N3-C4-C13-O14 -1°; C4-C13-O14-H24 -19°; hydrogen bond O14-H···N3 2.10 Å	0.148